Conformers of CP(C)c1[nH]ccc1/C=N\c1cncc(N)n1 (computed, isolated molecules, atoms numbered as in the SMILES, hydrogens last, machine-learned potential, ±0.4 kJ/mol)

{"conformer": "1", "shape": "C1-P2-C4-N5 -57°; C7-C8-C9-N10 4°; C9-N10-C11-C12 -100°; C14-C15-N16-H30 -29°", "relative_energy_kj_per_mol": 0.00}
{"conformer": "2", "shape": "C1-P2-C4-N5 62°; C7-C8-C9-N10 -9°; C9-N10-C11-C12 -86°; C14-C15-N16-H30 -163°", "relative_energy_kj_per_mol": 0.19}
{"conformer": "3", "shape": "C1-P2-C4-N5 -34°; C7-C8-C9-N10 -13°; C9-N10-C11-C12 -83°; C14-C15-N16-H30 -163°", "relative_energy_kj_per_mol": 0.39}
{"conformer": "4", "shape": "C1-P2-C4-N5 124°; C7-C8-C9-N10 16°; C9-N10-C11-C12 -112°; C14-C15-N16-H30 -29°", "relative_energy_kj_per_mol": 1.57}